## Isomers, calculated (isolated molecules, 298.15 K, ±2 kJ/mol)

### C5H13NS

| isomer | ΔH relative to the lowest isomer listed (kJ/mol) |
| --- | --- |
| CC(C)CSCN | 0 |
| CCCSCCN | 12 |
| CC(C)CNCS | 14 |
| CCSCN(C)C | 53 |

### C7H9N3O3S

| isomer | ΔH relative to the lowest isomer listed (kJ/mol) |
| --- | --- |
| CC(=O)Nc1cc(S(N)(=O)=O)ccn1 | 0 |
| CC(=O)Nc1ncc(S(C)(=O)=O)cn1 | 28 |
| CC(=O)Nc1ccnc(S(C)(=O)=O)n1 | 31 |
| CC(=O)Nc1cnc(S(C)(=O)=O)nc1 | 73 |
| CC/C(=N/O)c1nc(C(=O)OC)ns1 | 171 |
| N#C[C@@]12N[C@@H]([N+](=O)[O-])CC[C@@H]1OCS2 | 367 |

### C11H15NO

| isomer | ΔH relative to the lowest isomer listed (kJ/mol) |
| --- | --- |
| CCCNC(=O)c1cccc(C)c1 | 0 |
| CCNC(=O)c1cccc(CC)c1 | 1 |
| CNC(=O)c1cccc(C(C)C)c1 | 4 |
| NCC/C=C/c1cccc(CO)c1 | 131 |
| CN(C)C/C=C/c1cccc(O)c1 | 155 |
| COc1cccc(/C=C/CCN)c1 | 156 |